Enthalpies of isomers (calculated, gas phase, 298.15 K)

C7H7F3O2 (±0.2 kcal/mol)

isomer,ΔH relative to the lowest isomer listed (kcal/mol)
C=CCOC(=O)/C=C\C(F)(F)F,5.2
C=CCOC(=O)/C=C/C(F)(F)F,0.0

C12H13NO2 (±0.7 kcal/mol)

isomer,ΔH relative to the lowest isomer listed (kcal/mol)
CC(=O)c1ccc2cc(N(C)C)oc2c1,0.0
C#Cc1cc(OC(C)=O)cc(N(C)C)c1,33.6
CC(=O)c1cc2ccc(N(C)C)cc2o1,5.1

C5H8FNO2 (±0.19 kcal/mol)

isomer,ΔH relative to the lowest isomer listed (kcal/mol)
COC[C@H]1C(=O)N[C@@H]1F,0.0
COC[C@H]1C(=O)N[C@H]1F,1.2

C12H15NO2 (±0.7 kcal/mol)

isomer,ΔH relative to the lowest isomer listed (kcal/mol)
CO[C@H]1CCN(c2ccccc2)C(=O)C1,0.0
COC[C@H]1NC(=O)[C@@H]1Cc1ccccc1,12.6

C6H11NO3S (±0.5 kcal/mol)

isomer,ΔH relative to the lowest isomer listed (kcal/mol)
C[S@](=O)[C@@H]1C(=O)N[C@H]1CCO,11.3
CC(=O)NC/C=C/S(C)(=O)=O,0.0

C15H21OP (±0.3 kcal/mol)

isomer,ΔH relative to the lowest isomer listed (kcal/mol)
C=C[C@@H](C[C@@H](C=C)Oc1ccccc1)P(C)C,0.2
C=C[C@H](C[C@@H](C=C)P(C)C)Oc1ccccc1,0.0